## Computed reaction energies (gas phase, 298.15 K, ±0.5 kcal/mol)

reaction: type; reaction enthalpy (kcal/mol); ΔG (kcal/mol)
FC(F)(F)C1NC1(Cl)Br + Cl → FC(F)(F)C1NC1Br + ClCl: reverse of the chlorination of a saturated carbon; 22.6; 21.7
CC1NC1Br + FC(F)F → FC(F)(F)C1NC1Br + C: reverse of the exchange of groups with methane; -4.8; -3.3
FC1(Cl)NC1[SiH3] + Cl → FC1NC1[SiH3] + ClCl: reverse of the chlorination of a saturated carbon; 28.6; 28.1
FC1NC1([SiH3])Cl + Cl → FC1NC1[SiH3] + ClCl: reverse of the chlorination of a saturated carbon; 30.0; 29.5
C#N + CCC1NC1CF → N#CCC1NC1CF + C: reverse of the exchange of groups with methane; -9.0; -8.5
NC(=O)CC1NC1CF → N#CCC1NC1CF + O: reverse of the addition of water to the C≡N bond; 19.3; 7.7
NC1NC1C1(Cl)CO1 + Cl → NC1NC1C1CO1 + ClCl: reverse of the chlorination of a saturated carbon; 30.6; 30.0
NC1NC1C(O)CO → NC1NC1C1CO1 + O: reverse of the opening of the epoxide with water; 24.2; 13.3
NC1NC1(Cl)CO + Cl → NC1NC1CO + ClCl: reverse of the chlorination of a saturated carbon; 29.3; 29.6
CC1NC1N + CO → NC1NC1CO + C: reverse of the exchange of groups with methane; -8.0; -5.2
NC1NC1(O)Cl + Cl → NC1NC1O + ClCl: reverse of the chlorination of a saturated carbon; 30.8; 30.5
NC1NC1=O + [H][H] → NC1NC1O: reverse of the loss of hydrogen from the alcohol; -21.7; -12.6
NC1(Cl)NC1S + Cl → NC1NC1S + ClCl: reverse of the chlorination of a saturated carbon; 32.3; 31.6
NC1NC1(S)Cl + Cl → NC1NC1S + ClCl: reverse of the chlorination of a saturated carbon; 30.2; 29.7
NC(Cl)C1NC1CF + Cl → NCC1NC1CF + ClCl: reverse of the chlorination of a saturated carbon; 35.9; 34.9
CC1NC1CF + CN → NCC1NC1CF + C: reverse of the exchange of groups with methane; -5.5; -3.5